Heats of reaction (computed, gas phase, 298.15 K, ±0.7 kcal/mol):

{"reaction": "ON=CCc1ccco1 + methane (C) -> CC=NO + 2-methylfuran (Cc1ccco1)", "type": "exchange of groups with methane", "heat_of_reaction_kcal_per_mol": 1.0}
{"reaction": "ON=CCc1ccco1 + nitric acid (O[N+](=O)[O-]) -> O=[N+]([O-])c1ccc(CC=NO)o1 + water (O)", "type": "nitration of the aromatic ring with nitric acid", "heat_of_reaction_kcal_per_mol": -25.4}
{"reaction": "ON=CCc1cccs1 + methane (C) -> C=NO + 2-ethylthiophene (CCc1cccs1)", "type": "exchange of groups with methane", "heat_of_reaction_kcal_per_mol": 6.3}
{"reaction": "ON=CCc1cccs1 + nitric acid (O[N+](=O)[O-]) -> O=[N+]([O-])c1csc(CC=NO)c1 + water (O)", "type": "nitration of the aromatic ring with nitric acid", "heat_of_reaction_kcal_per_mol": -29.1}